Geometry, calculated (isolated molecules, Å, at the energy minimum)

32
C10H13BN2O5S
H -2.410 0.986 -0.745
O -0.673 1.134 -2.912
C -1.499 1.519 -0.481
H -1.179 0.322 -2.773
C -1.784 2.723 0.449
C -0.589 0.661 0.376
H 3.625 -4.122 1.963
C -0.025 1.455 1.396
N 2.421 -2.739 1.666
C 1.201 -2.545 1.333
H 0.216 3.489 0.832
S -0.815 -1.784 -0.924
O -0.089 3.135 -1.843
H -2.006 3.629 -0.109
H 0.542 -3.375 1.106
C 0.605 -2.064 -1.933
C 0.716 -1.156 1.280
C -0.207 -0.675 0.326
O -1.788 -1.096 -1.732
H -0.723 3.274 2.311
O 2.698 -4.105 1.716
H 0.284 -2.763 -2.703
C -0.533 2.864 1.322
H 0.911 -1.117 -2.373
N 0.844 1.030 2.298
H 0.349 3.280 -2.685
H -2.643 2.490 1.081
C 1.196 -0.256 2.231
O -1.195 -3.018 -0.306
B -0.734 1.935 -1.816
H 1.397 -2.497 -1.329
H 1.889 -0.614 2.980

Structure: CS(=O)(=O)c1c(/C=N/O)cnc2c1[C@H](B(O)O)CC2

27
C9H8ClN3O4S2
C 0.986 -3.560 0.604
C -2.042 1.067 0.566
H -2.534 1.954 0.195
H 1.526 -4.411 1.016
S 2.018 -2.176 0.962
O -0.889 3.868 -0.510
C 1.185 -0.789 0.161
C -1.952 -0.900 1.919
N 0.378 3.535 -2.590
C -2.639 0.256 1.490
H 0.576 2.920 -3.367
H 0.905 -3.657 -0.475
O 3.262 -2.414 0.304
N 1.164 1.133 -1.289
O -1.843 2.507 -2.360
N -0.755 -1.252 1.506
H 1.216 3.845 -2.117
H -2.419 -1.566 2.634
C -0.020 1.457 -0.860
H -3.619 0.476 1.883
O 1.996 -1.899 2.363
H 0.024 -3.426 1.082
S -0.733 2.941 -1.580
C -0.754 0.718 0.101
C 1.769 0.028 -0.786
C -0.133 -0.444 0.610
Cl 3.327 -0.210 -1.461

Structure: CS(=O)(=O)c1c(Cl)nc(S(N)(=O)=O)c2cccnc12

14
C4H3Cl2NO2S2
C 1.607 -0.546 -1.065
O 1.835 0.625 1.236
S -2.691 1.640 0.467
Cl -0.165 2.823 1.408
C -1.018 1.506 0.768
C -0.587 0.247 0.414
H 0.953 -1.231 -1.596
H 1.624 0.438 -1.525
N -2.863 0.115 -0.122
H 2.613 -0.954 -0.998
C -1.706 -0.490 -0.090
O 0.947 -1.691 1.172
Cl -1.601 -2.095 -0.671
S 1.053 -0.387 0.601

Structure: CS(=O)(=O)c1c(Cl)nsc1Cl

28
C12H11FO3S
H 0.462 2.633 -2.515
H -0.833 -2.821 0.112
H 0.875 2.834 0.867
C -0.509 0.375 -1.048
C -0.050 1.674 -0.674
H -1.936 -1.224 -3.698
H -0.377 4.387 -0.503
S 0.333 -1.685 2.468
C 0.494 1.871 0.563
H -1.193 2.910 -1.993
H 2.228 -2.502 3.489
H -1.778 -3.132 -2.110
C 0.578 0.797 1.457
C -1.064 0.159 -2.333
O -0.083 -2.974 2.003
C -0.890 -1.985 -0.562
F 1.127 1.071 2.647
H -1.134 0.984 -3.027
C -0.413 -0.718 -0.135
C -1.514 -1.078 -2.714
C -1.423 -2.155 -1.816
O 0.287 4.057 -1.112
C 2.083 -1.771 2.696
H 2.535 -2.118 1.771
H 2.463 -0.801 2.995
C 0.153 -0.476 1.165
O -0.260 -1.143 3.650
C -0.161 2.829 -1.642

Structure: CS(=O)(=O)c1c(F)cc(CO)c2ccccc12

28
C9H10ClN3O4S
N -3.000 1.536 -0.030
O 3.628 -2.733 1.416
C 1.469 -0.649 -0.419
H 2.621 -0.805 2.501
C 1.176 1.784 -0.035
H -3.460 2.370 0.289
C -1.627 1.574 0.017
C 0.389 2.927 0.076
N 2.147 -1.194 0.651
H 1.154 -1.499 2.309
H -2.111 -2.540 -1.896
C -0.815 0.427 -0.071
C -1.682 -1.542 -1.828
H -2.351 -0.803 -2.262
S -1.515 -1.193 -0.111
H 0.865 3.894 0.142
O -2.831 -1.147 0.467
C -0.983 2.822 0.094
Cl 2.896 1.946 -0.083
C 0.587 0.535 -0.113
H 3.259 -2.443 -0.571
H -3.432 0.672 0.258
H -1.589 3.714 0.170
N 1.777 -0.788 1.940
O -0.553 -2.101 0.445
H -0.693 -1.506 -2.279
C 3.078 -2.209 0.480
O 1.598 -1.048 -1.555

Structure: CS(=O)(=O)c1c(N)ccc(Cl)c1C(=O)N(N)C=O